Calculated reaction enthalpies from bond strengths (isolated molecules, 298.15 K, bond dissociation enthalpies in kJ/mol, ±2 kJ/mol)

C#CN1CCC(C#N)C1 + Br (hydrogen bromide) -> C#CN1CCC(Br)C1 + C#N (hydrogen cyanide): ΔH 37.8 kJ/mol
  broken: C-C in C#CN1CCC(C#N)C1 488.1, Br-H in Br (hydrogen bromide) 364.7
  formed: C-Br in C#CN1CCC(Br)C1 286.7, C-H in C#N (hydrogen cyanide) 528.3

CC(C)(C)NCC(=O)O + S (hydrogen sulfide) -> O=C(O)CS + CC(C)(C)N: ΔH 1.1 kJ/mol
  broken: C-N in CC(C)(C)NCC(=O)O 329.7, S-H in S (hydrogen sulfide) 380.5
  formed: C-S in O=C(O)CS 287.3, N-H in CC(C)(C)N 421.8

CC(=O)C=CC1CC1 + Br (hydrogen bromide) -> O=C(C=CC1CC1)CBr + [H][H] (hydrogen): ΔH 69.2 kJ/mol
  broken: C-H in CC(=O)C=CC1CC1 402.0, Br-H in Br (hydrogen bromide) 364.7
  formed: C-Br in O=C(C=CC1CC1)CBr 262.1, H-H in [H][H] (hydrogen) 435.4

CC(=O)NC(N)C(=O)OCc1ccccc1 + N (ammonia) -> NCc1ccccc1 (aminomethylbenzene) + CC(=O)NC(N)C(=O)O: ΔH -9.2 kJ/mol
  broken: C-O in CC(=O)NC(N)C(=O)OCc1ccccc1 322.8, N-H in N (ammonia) 448.6
  formed: C-N in NCc1ccccc1 (aminomethylbenzene) 305.6, O-H in CC(=O)NC(N)C(=O)O 475.0

CN(C)CC(=O)CC#N + [H][H] (hydrogen) -> CC(=O)CC#N + CNC (dimethylamine): ΔH -51.1 kJ/mol
  broken: C-N in CN(C)CC(=O)CC#N 307.1, H-H in [H][H] (hydrogen) 435.4
  formed: C-H in CC(=O)CC#N 401.0, N-H in CNC (dimethylamine) 392.6